Conformers (computed, gas phase, atoms numbered as in the SMILES, hydrogens last, ±0.4 kJ/mol)

**O=[N+]([O-])[C@@H]1C[C@H]2CCCC[C@@H]2N1**

conformer: shape | ΔE (kJ/mol)
1: O1-N2-C4-C5 116°; C5 on C6 equatorial; N12 on C11 equatorial | 0.00
2: O1-N2-C4-C5 -146°; C5 on C6 equatorial; N12 on C11 equatorial | 1.10
3: O1-N2-C4-C5 116° | 20.66
4: O1-N2-C4-C5 -146° | 24.55

**O=[N+]([O-])[C@@H]1C[C@H]2CCCC[C@H]2N1**

1: O1-N2-C4-C5 118°; C5 on C6 equatorial; N12 on C11 axial | 0.00
2: O1-N2-C4-C5 -68° | 11.30
3: O1-N2-C4-C5 123° | 12.78
4: O1-N2-C4-C5 61° | 30.19

**O=[N+]([O-])[C@@H]1C[C@@H]2CCCCCC[C@@H]2[C@@H]1C[C@]12CCC[C@@H]1CC2**

1: O1-N2-C4-C5 43°; C13-C14-C15-C16 131°; C14-C15-C16-C17 -78° | 0.00
2: O1-N2-C4-C5 -138°; C13-C14-C15-C16 83°; C14-C15-C16-C17 -81° | 1.20
3: O1-N2-C4-C5 43°; C13-C14-C15-C16 73°; C14-C15-C16-C17 -83° | 2.36
4: O1-N2-C4-C5 -153°; C13-C14-C15-C16 131°; C14-C15-C16-C17 -75° | 2.59
5: O1-N2-C4-C5 -134°; C13-C14-C15-C16 136°; C14-C15-C16-C17 -78° | 4.87

**O=[N+]([O-])[C@@H]1C[C@@H]2CCCCCC[C@H]2[C@@H]1C[C@@]12CCC[C@@H]1CC2**

1: O1-N2-C4-C5 46°; C13-C14-C15-C16 141°; C14-C15-C16-C17 -67° | 0.00
2: O1-N2-C4-C5 2°; C13-C14-C15-C16 97°; C14-C15-C16-C17 -56° | 4.28
3: O1-N2-C4-C5 46°; C13-C14-C15-C16 141°; C14-C15-C16-C17 -178° | 7.84
4: O1-N2-C4-C5 50°; C13-C14-C15-C16 148°; C14-C15-C16-C17 62° | 8.42
5: O1-N2-C4-C5 5°; C13-C14-C15-C16 93°; C14-C15-C16-C17 -168° | 14.22

**O=[N+]([O-])[C@@H]1C[C@@H]2CCCCCC[C@H]2[C@@H]1C[C@]12CCC[C@H]1CC2**

1: O1-N2-C4-C5 -138°; C13-C14-C15-C16 153°; C14-C15-C16-C17 177° | 0.00
2: O1-N2-C4-C5 -132°; C13-C14-C15-C16 150°; C14-C15-C16-C17 -60° | 1.57
3: O1-N2-C4-C5 -136°; C13-C14-C15-C16 138°; C14-C15-C16-C17 61° | 2.27
4: O1-N2-C4-C5 45°; C13-C14-C15-C16 144°; C14-C15-C16-C17 172° | 2.76
5: O1-N2-C4-C5 -178°; C13-C14-C15-C16 98°; C14-C15-C16-C17 -178° | 9.43

**O=[N+]([O-])[C@@H]1C[C@@H]2CCCCCC[C@H]2[C@H]1C[C@@]12CCC[C@@H]1CC2**

1: O1-N2-C4-C5 -128°; C13-C14-C15-C16 -91°; C14-C15-C16-C17 63° | 0.00
2: O1-N2-C4-C5 72°; C13-C14-C15-C16 -166°; C14-C15-C16-C17 55° | 1.11
3: O1-N2-C4-C5 57°; C13-C14-C15-C16 -88°; C14-C15-C16-C17 179° | 1.31
4: O1-N2-C4-C5 -126°; C13-C14-C15-C16 -86°; C14-C15-C16-C17 -70° | 1.72
5: O1-N2-C4-C5 56°; C13-C14-C15-C16 -87°; C14-C15-C16-C17 63° | 4.08